# Conformers of CCC1=CCC[C@H]1Br (calculated, gas phase, atoms numbered as in the SMILES, hydrogens last, machine-learned potential, ±0.4 kJ/mol)

conformer: shape, ΔE (kJ/mol)
- 1: C1-C2-C3-C4 3°, 0.0
- 2: C1-C2-C3-C4 119°, 1.3
- 3: C1-C2-C3-C4 -108°, 6.7
- 4: C1-C2-C3-C4 -82°, 11.0